Conformers of FC(F)(F)[C@@H]1CC[C@H]2OCN[C@@H]2C1 (calculated, gas phase, atoms numbered as in the SMILES, hydrogens last, ±0.1 kcal/mol)

conformer,shape,relative energy (kcal/mol)
1,F1-C2-C5-C6 63°; C2 on C5 equatorial; O9 on C8 equatorial; N11 on C12 equatorial,0.00
2,F1-C2-C5-C6 63°; C2 on C5 equatorial; O9 on C8 equatorial; N11 on C12 equatorial,1.40
3,F1-C2-C5-C6 -175°,6.41